Computed proton affinities (gas phase, 298.15 K, machine-learned potential, ±3 kJ/mol):

CC(=O)NCNC(=O)C(CS(C)(=O)=O)C(C)(C)C:

ion formed,atom,proton affinity (kJ/mol)
CC(=[OH+])NCNC(=O)C(CS(C)(=O)=O)C(C)(C)C,O,969.4
CC(=O)NCNC(=[OH+])C(CS(C)(=O)=O)C(C)(C)C,O,958.0

CC(=O)NCNC(=O)C(S)COC(C)=O:

ion formed,atom,proton affinity (kJ/mol)
CC(=O)NCNC(=[OH+])C(S)COC(C)=O,O,950.4
CC(=O)OCC(S)C(=O)NCNC(C)=[OH+],O,937.7
CC(=O)NCNC(=O)C(S)COC(C)=[OH+],O,908.0

CC(=O)OC(CC(C)(C)C)C(=O)NCBr:

ion formed,atom,proton affinity (kJ/mol)
CC(=O)OC(CC(C)(C)C)C(=[OH+])NCBr,O,888.8

CC(=O)OC(CC1CC1)C(=O)NC[N+](=O)[O-]:

ion formed,atom,proton affinity (kJ/mol)
CC(=O)OC(CC1CC1)C(=[OH+])NC[N+](=O)[O-],O,865.0

CC(=O)OC(CC=O)C(=O)NCF:

ion formed,atom,proton affinity (kJ/mol)
CC(=O)OC(CC=O)C(=[OH+])NCF,O,890.1

CC(=O)OC(CCN)C(=O)NCCO:

ion formed,atom,proton affinity (kJ/mol)
CC(=O)OC(CC[NH3+])C(=O)NCCO,N,981.8

CC(=O)OC(CCO)C(=O)NCC#N:

ion formed,atom,proton affinity (kJ/mol)
CC(=O)OC(CCO)C(=[OH+])NCC#N,O,908.9
CC(=[OH+])OC(CCO)C(=O)NCC#N,O,831.7

CC(=O)OC(CN)C(=O)NCC(F)(F)F:

ion formed,atom,proton affinity (kJ/mol)
CC(=O)OC(C[NH3+])C(=O)NCC(F)(F)F,N,950.9

CC(=O)OCC(C(=O)NCC(C)(C)C)C(C)(C)C:

ion formed,atom,proton affinity (kJ/mol)
CC(=O)OCC(C(=[OH+])NCC(C)(C)C)C(C)(C)C,O,948.2

CC(=O)OCC(C(=O)NCC(C)(C)C)C(C)C:

ion formed,atom,proton affinity (kJ/mol)
CC(=O)OCC(C(=[OH+])NCC(C)(C)C)C(C)C,O,924.2

CC(=O)OCC(C(=O)NCN)C1CC1:

ion formed,atom,proton affinity (kJ/mol)
CC(=O)OCC(C(=O)NC[NH3+])C1CC1,N,969.3
CC(=O)OCC(C(=[OH+])NCN)C1CC1,O,953.1

CC(=O)OCC(C(=O)NCN)N(C)C:

ion formed,atom,proton affinity (kJ/mol)
CC(=O)OCC(C(=O)NCN)[NH+](C)C,N,979.3
CC(=O)OCC(C(=O)NC[NH3+])N(C)C,N,975.4
CC(=O)OCC(C(=[OH+])NCN)N(C)C,O,945.4